# Acidities of O=[N+]([O-])C1CN=NN1, calculated (isolated molecules, 298.15 K, from a machine-learned potential, ±0.5 kcal/mol)

| ion formed | atom | deprotonation enthalpy (kcal/mol) |
| --- | --- | --- |
| O=[N+]([O-])C1CN=N[N-]1 | N | 342.6 |
| O=[N+]([O-])[C-]1CN=NN1 | C | 346.4 |